Computed reaction energies (isolated molecules, 298.15 K, ±3 kJ/mol):

reaction	reaction enthalpy (kJ/mol)	Gibbs energy of reaction (kJ/mol)
CC(=O)OCC(F)(F)F + C (methane) -> CC (ethane) + O=COCC(F)(F)F	44	44
CC(=O)OCC(F)(F)F + ClCl (chlorine) -> O=C(CCl)OCC(F)(F)F + Cl (hydrogen chloride)	-93	-89
CC(=O)OCC(F)(F)F + C (methane) -> CC(F)(F)F + COC(C)=O (methyl acetate)	-5	-11
CC(=O)OCC(F)(F)F + ClCl (chlorine) -> CC(=O)OC(Cl)C(F)(F)F + Cl (hydrogen chloride)	-108	-104
CC(=O)OCC(F)F + C (methane) -> CC (ethane) + O=COCC(F)F	44	43
CC(=O)OCC(F)F + O (water) -> CC(=O)O (acetic acid) + OCC(F)F	9	4
CC(=O)OCC(F)F + ClCl (chlorine) -> O=C(CCl)OCC(F)F + Cl (hydrogen chloride)	-93	-90
CC(=O)OCC(F)F + ClCl (chlorine) -> CC(=O)OCC(F)(F)Cl + Cl (hydrogen chloride)	-120	-117